One bond to hydrogen stretched or pressed: calculated positions (pm) and forces (nN, ±0.014); atoms in the order of the SMILES, hydrogens last

molecule	bond	relaxed length (pm)	length (pm)	force on H, away from its neighbour (nN)	energy above the relaxed shape (zJ)
C#CCC(=C)/C=C\OC(F)(F)F	C6–H18	108.2	99.5	6.272	25
CC(=O)O[C@@H]1CC[C@H](P(C)C)C1	C10–H22	108.9	95.8	10.327	60
O=C(O)CCC(=O)Cc1ccccc1	C4–H16	109.1	130.9	-6.318	85
CC(=O)CC/C(=N\O)[C@@H]1CO1	C5–H18	108.8	95.8	10.277	59
COc1ccc(/C=C/c2ccc(C)cc2)cc1	C13–H27	108.8	95.8	10.288	59
CC#C[C@@H]1C=CCCC1	C7–H17	109.1	141.9	-6.915	155
COC/C=C\C=C/F	C3–H12	108.9	96.0	10.129	58

# C#CCC(=C)/C=C\OC(F)(F)F

atom x y z Fx Fy Fz
C1 -250.4 163.0 -250.1 -0.043 0.022 -0.042
C2 -173.2 120.6 -167.9 0.036 -0.007 0.038
C3 -79.5 69.8 -68.1 -0.030 -0.011 -0.070
C4 -36.2 -73.4 -91.1 0.013 0.145 0.091
C5 -81.0 -146.2 -194.3 0.004 -0.003 -0.027
C6 57.9 -134.9 2.3 -1.496 5.714 1.250
C7 116.7 -85.1 111.1 -0.057 0.119 -0.046
O8 94.5 44.6 154.9 0.024 0.015 0.047
C9 161.3 80.4 266.3 0.006 -0.035 0.008
F10 129.4 205.0 294.4 -0.008 0.015 -0.006
F11 293.4 72.4 250.6 -0.006 0.005 -0.005
F12 129.8 3.5 370.7 -0.003 0.010 -0.010
H13 -318.5 201.0 -322.1 0.013 -0.003 0.016
H14 8.5 134.2 -65.7 0.009 -0.001 -0.003
H15 -124.8 78.3 30.7 -0.008 -0.003 0.033
H16 -150.3 -105.0 -266.0 0.002 -0.013 0.014
H17 -48.0 -248.2 -207.8 0.001 -0.021 -0.005
H18 82.8 -229.2 -17.6 1.555 -5.941 -1.277
H19 185.2 -142.9 171.2 -0.012 -0.005 -0.005

# CC(=O)O[C@@H]1CC[C@H](P(C)C)C1

atom x y z Fx Fy Fz
C1 -128.0 -179.4 382.7 -0.057 -0.016 0.010
C2 -165.2 -62.4 296.6 0.023 -0.031 0.026
O3 -265.4 3.6 308.1 -0.022 0.025 -0.009
O4 -70.8 -39.7 203.5 0.005 -0.005 0.003
C5 -95.7 71.5 114.4 0.032 0.043 0.038
C6 -189.0 28.0 2.3 -0.042 -0.018 -0.030
C7 -95.6 -42.3 -95.9 -0.013 0.006 -0.007
C8 27.1 49.8 -98.7 0.017 0.014 0.039
P9 181.0 -34.7 -153.7 0.008 -0.013 -0.140
C10 291.5 111.5 -167.5 -2.182 -3.343 -9.018
C11 141.4 -57.1 -331.7 -0.030 -0.009 0.005
C12 38.0 103.4 46.1 -0.034 -0.017 -0.047
H13 -118.9 -268.6 321.0 0.002 0.007 0.005
H14 -204.3 -194.1 458.4 0.026 0.002 -0.028
H15 -31.4 -161.6 429.3 0.023 0.002 0.006
H16 -135.5 153.4 173.8 -0.002 -0.011 -0.016
H17 -271.1 -33.1 39.1 0.013 0.018 -0.003
H18 -231.5 117.2 -44.2 0.008 -0.013 0.007
H19 -139.7 -56.6 -194.5 0.003 0.000 0.017
H20 -67.7 -140.4 -56.6 -0.001 -0.011 -0.004
H21 6.7 133.2 -166.6 -0.004 0.006 -0.008
H22 313.0 144.4 -80.1 2.279 3.516 9.439
H23 245.6 191.8 -225.5 -0.031 -0.080 -0.146
H24 384.6 82.0 -215.8 -0.047 -0.057 -0.156
H25 230.5 -91.0 -384.6 -0.004 0.004 0.003
H26 64.7 -133.6 -343.1 0.001 0.000 -0.014
H27 106.3 35.7 -377.3 0.011 -0.029 0.016
H28 57.9 210.4 47.3 0.003 0.014 0.000
H29 118.1 54.2 101.4 0.014 -0.005 0.014

# O=C(O)CCC(=O)Cc1ccccc1

atom x y z Fx Fy Fz
O1 278.6 -195.1 -110.6 -0.085 0.022 -0.040
C2 297.6 -211.7 7.1 0.373 0.183 0.314
O3 391.3 -295.9 54.6 -0.046 -0.007 -0.061
C4 223.3 -142.0 117.7 3.489 2.967 2.735
C5 112.6 -55.3 61.6 0.179 0.216 0.160
C6 4.9 -139.1 -4.7 -0.001 -0.078 0.017
O7 -16.1 -253.3 29.8 0.014 0.011 0.007
C8 -75.9 -72.6 -114.2 0.036 0.024 -0.001
C9 -135.3 58.2 -68.7 -0.002 0.005 -0.017
C10 -241.0 58.3 22.4 -0.028 -0.011 0.025
C11 -295.0 177.8 68.3 -0.011 -0.019 0.010
C12 -243.6 299.3 23.7 0.013 -0.042 -0.009
C13 -138.4 300.1 -67.1 0.004 0.018 -0.018
C14 -84.6 180.2 -112.9 0.009 0.002 0.014
H15 433.5 -335.8 -22.5 -0.020 -0.011 0.019
H16 309.8 -71.4 186.1 -4.131 -3.449 -3.310
H17 183.5 -218.1 184.6 0.210 0.169 0.189
H18 64.7 1.8 141.5 0.000 -0.023 -0.026
H19 151.4 17.2 -9.8 -0.002 -0.012 -0.006
H20 -153.1 -142.7 -145.3 -0.013 -0.013 -0.001
H21 -8.3 -55.7 -198.2 0.007 -0.007 -0.001
H22 -281.2 -36.1 57.1 0.005 0.024 -0.003
H23 -377.1 176.3 138.5 0.012 0.001 -0.006
H24 -285.6 392.2 59.2 -0.002 0.022 0.004
H25 -98.2 394.0 -102.6 0.004 0.006 0.000
H26 -2.9 181.3 -184.0 -0.014 0.006 0.006

# CC(=O)CC/C(=N\O)[C@@H]1CO1

atom x y z Fx Fy Fz
C1 -123.8 287.7 -117.0 0.046 0.010 -0.007
C2 -52.6 155.4 -106.0 -0.012 0.013 -0.002
O3 -84.0 60.1 -174.2 0.018 -0.028 0.002
C4 59.9 148.1 -5.6 -0.072 0.058 0.176
C5 125.0 10.5 4.3 -3.287 2.700 8.824
C6 33.2 -96.7 56.0 -0.010 0.123 0.131
N7 -11.8 -103.2 175.5 -0.050 -0.043 0.077
O8 35.0 4.0 254.0 0.021 -0.005 -0.070
C9 -4.4 -208.6 -34.2 -0.009 -0.001 0.010
C10 -24.2 -343.3 17.4 0.010 0.004 -0.020
O11 97.9 -308.5 -49.1 0.010 -0.020 -0.002
H12 -52.4 366.8 -140.1 -0.014 -0.009 0.006
H13 -199.8 282.6 -194.2 -0.014 -0.002 -0.011
H14 -169.6 312.8 -21.3 -0.008 -0.004 0.011
H15 21.4 179.6 91.5 -0.001 0.031 -0.026
H16 134.4 222.8 -34.2 0.015 0.007 -0.009
H17 210.2 17.4 72.0 -0.075 0.041 0.127
H18 157.4 -16.4 -81.7 3.457 -2.868 -9.244
H19 -2.8 -16.4 339.7 -0.020 -0.009 0.040
H20 -51.0 -179.0 -127.3 -0.004 0.007 -0.018
H21 -15.1 -360.1 123.7 0.005 -0.003 0.013
H22 -87.4 -411.8 -37.6 -0.006 -0.004 -0.005

# COc1ccc(/C=C/c2ccc(C)cc2)cc1

atom x y z Fx Fy Fz
C1 -466.9 -389.6 -279.7 -0.021 0.029 0.037
O2 -455.6 -249.8 -261.5 -0.017 -0.025 -0.019
C3 -344.4 -205.1 -197.5 0.018 -0.051 0.027
C4 -241.7 -286.6 -151.1 -0.021 0.100 -0.015
C5 -132.7 -228.5 -86.5 0.030 -0.110 0.010
C6 -122.7 -91.0 -66.9 -0.025 0.081 0.006
C7 -5.3 -37.2 1.5 0.006 -0.061 0.005
C8 26.5 92.5 15.7 0.013 0.010 0.004
C9 144.3 144.7 85.2 0.033 0.036 0.015
C10 176.6 279.9 72.2 -0.021 -0.012 -0.013
C11 288.3 333.9 135.3 0.035 0.037 0.028
C12 371.2 254.7 214.1 0.025 -0.198 0.056
C13 492.3 311.7 282.2 -0.327 -9.711 1.053
C14 338.4 119.6 228.2 -0.038 0.001 -0.031
C15 227.4 65.4 165.6 -0.016 0.028 -0.025
C16 -228.1 -11.1 -114.1 -0.042 -0.034 -0.019
C17 -336.9 -66.8 -178.3 0.085 0.023 0.030
H18 -385.0 -428.2 -340.6 0.017 -0.005 -0.021
H19 -468.4 -441.8 -183.9 -0.003 -0.002 -0.015
H20 -561.0 -405.6 -331.2 0.016 0.004 0.005
H21 -244.9 -393.6 -164.1 0.001 -0.039 0.000
H22 -53.1 -292.7 -50.7 -0.028 0.026 -0.010
H23 61.6 -112.2 42.5 -0.006 0.008 -0.010
H24 -37.5 167.9 -28.8 -0.004 0.008 -0.004
H25 113.6 343.5 11.4 0.002 -0.005 0.005
H26 310.8 439.0 123.2 -0.011 -0.003 -0.012
H27 495.8 406.9 272.5 0.325 10.227 -1.068
H28 491.9 288.4 388.8 0.000 -0.162 -0.047
H29 583.9 270.3 240.1 -0.008 -0.183 0.025
H30 400.6 56.1 290.2 0.008 0.003 0.005
H31 204.3 -39.0 180.6 -0.005 -0.045 0.010
H32 -225.6 96.0 -99.4 0.002 0.002 -0.001
H33 -418.2 -5.3 -214.0 -0.023 0.018 -0.014

# CC#C[C@@H]1C=CCCC1

atom x y z Fx Fy Fz
C1 -336.5 76.7 224.4 -0.056 0.003 -0.078
C2 -233.4 39.1 128.1 -0.035 0.017 0.043
C3 -148.4 7.8 48.3 0.013 0.005 -0.004
C4 -43.4 -29.1 -47.0 -0.013 -0.055 -0.029
C5 41.5 -141.7 7.5 -0.010 0.118 -0.085
C6 174.1 -146.9 -6.7 0.454 -0.218 -0.316
C7 254.1 -43.6 -80.7 3.478 -2.556 -3.136
C8 164.7 47.3 -164.4 0.347 -0.224 -0.338
C9 43.4 91.8 -83.8 0.008 -0.088 0.157
H10 -432.6 90.0 174.8 0.053 -0.007 0.028
H11 -348.1 -0.2 300.5 0.004 -0.014 0.018
H12 -310.9 170.0 274.1 0.012 0.008 0.006
H13 -92.7 -64.9 -138.2 0.007 0.013 -0.001
H14 -10.4 -220.2 60.9 0.023 0.012 0.032
H15 228.1 -229.9 37.3 -0.024 0.061 0.011
H16 311.1 16.0 -8.7 0.371 -0.248 -0.315
H17 350.5 -107.9 -162.6 -4.670 3.148 4.013
H18 130.8 -7.0 -252.9 -0.011 0.013 0.003
H19 221.0 133.8 -199.4 0.010 -0.007 -0.003
H20 76.1 140.4 8.4 -0.009 0.010 0.026
H21 -16.6 164.0 -139.0 0.042 0.007 -0.035

# COC/C=C\C=C/F

atom x y z Fx Fy Fz
C1 -67.2 45.9 230.4 -0.076 -0.010 0.034
O2 -114.0 -83.3 197.9 0.032 0.207 0.101
C3 -55.0 -132.7 79.0 2.570 9.278 0.367
C4 -105.5 -61.3 -42.5 0.080 0.156 -0.055
C5 -32.6 7.2 -132.0 -0.061 -0.008 0.002
C6 111.4 25.9 -128.1 -0.019 -0.006 0.021
C7 179.7 93.5 -220.4 0.048 0.016 0.004
F8 119.2 149.6 -326.1 -0.014 0.003 -0.020
H9 -90.7 118.4 152.0 0.012 -0.018 0.020
H10 -116.6 75.3 322.5 0.010 0.012 -0.009
H11 41.1 45.2 246.3 0.006 -0.003 -0.006
H12 -79.8 -225.3 74.7 -2.649 -9.767 -0.427
H13 54.0 -127.4 86.6 0.051 0.142 -0.011
H14 -212.9 -65.9 -56.7 0.014 -0.005 0.003
H15 -83.9 53.3 -215.4 0.014 0.008 -0.014
H16 170.0 -15.3 -47.3 -0.007 0.002 -0.008
H17 286.3 109.8 -220.3 -0.008 -0.003 0.001